Bonds broken and formed, computed (gas phase, 298.15 K, bond dissociation enthalpies in kJ/mol, ±2 kJ/mol):

Cc1ccc(CC(N)=O)cc1 + hydrogen, [H][H] -> formamide, NC=O + Cc1ccc(C)cc1; broken C-C in Cc1ccc(CC(N)=O)cc1 316.4, H-H in hydrogen, [H][H] 435.4; formed C-H in formamide, NC=O 392.6, C-H in Cc1ccc(C)cc1 373.4; ΔH 751.8 - 766.0 = -14.2 kJ/mol

CC(=O)CCCO + hydrogen chloride, Cl -> CC(=O)C(Cl)CCO + hydrogen, [H][H]; broken C-H in CC(=O)CCCO 384.2, Cl-H in hydrogen chloride, Cl 431.1; formed C-Cl in CC(=O)C(Cl)CCO 310.8, H-H in hydrogen, [H][H] 435.4; ΔH 815.3 - 746.2 = 69.1 kJ/mol

C=CC(NC(C)=O)SC=C[Si](C)(C)C + chloromethane, CCl -> CC(=O)NC(C)SC=C[Si](C)(C)C + vinyl chloride, C=CCl; broken C-C in C=CC(NC(C)=O)SC=C[Si](C)(C)C 384.0, C-Cl in chloromethane, CCl 349.7; formed C-C in CC(=O)NC(C)SC=C[Si](C)(C)C 343.7, C-Cl in vinyl chloride, C=CCl 396.0; ΔH 733.7 - 739.7 = -6.0 kJ/mol